Computed effects of one substituent (isolated molecules, 298.15 K, ±2 kJ/mol):

Bond dissociation enthalpy:

substituent	molecule	product	bond dissociation enthalpy (kJ/mol)
trifluoromethyl	CC(=O)OCCC(F)(F)F	CC([O])=O + [CH2]CC(F)(F)F	369.9
acetyl	CC(=O)CCOC(C)=O	[CH2]CC(C)=O + CC([O])=O	371.6
H	ethyl acetate, CCOC(C)=O	[CH2]C + CC([O])=O	372.7
methyl	CCCOC(C)=O	[CH2]CC + CC([O])=O	373.7
carbamoyl	CC(=O)OCCC(N)=O	CC([O])=O + [CH2]CC(N)=O	373.9
chloromethyl	CC(=O)OCCCCl	CC([O])=O + [CH2]CCCl	374.7
4-cyanophenyl	CC(=O)OCCc1ccc(C#N)cc1	CC([O])=O + [CH2]Cc1ccc(C#N)cc1	374.8
4-pyridyl	CC(=O)OCCc1ccncc1	CC([O])=O + [CH2]Cc1ccncc1	375.1
4-fluorophenyl	CC(=O)OCCc1ccc(F)cc1	CC([O])=O + [CH2]Cc1ccc(F)cc1	375.9
benzyl	CC(=O)OCCCc1ccccc1	CC([O])=O + [CH2]CCc1ccccc1	376.0
4-aminophenyl	CC(=O)OCCc1ccc(N)cc1	CC([O])=O + [CH2]Cc1ccc(N)cc1	376.8
acetoxy	CC(=O)OCCOC(C)=O	CC([O])=O + [CH2]COC(C)=O	377.2

substituent,molecule,product,bond dissociation enthalpy (kJ/mol)
trifluoromethyl,O=C1CC(C(F)(F)F)CCN1C1CC1,O=C1CC(C(F)(F)F)C[CH]N1C1CC1 + [H],379.8
mercapto,O=C1CC(S)CCN1C1CC1,O=C1CC(S)C[CH]N1C1CC1 + [H],380.7
phenyl,O=C1CC(c2ccccc2)CCN1C1CC1,O=C1CC(c2ccccc2)C[CH]N1C1CC1 + [H],381.7
vinyl,C=CC1CCN(C2CC2)C(=O)C1,C=CC1C[CH]N(C2CC2)C(=O)C1 + [H],381.9
acetyl,CC(=O)C1CCN(C2CC2)C(=O)C1,CC(=O)C1C[CH]N(C2CC2)C(=O)C1 + [H],382.2
cyano,N#CC1CCN(C2CC2)C(=O)C1,N#CC1C[CH]N(C2CC2)C(=O)C1 + [H],382.2
methoxy,COC1CCN(C2CC2)C(=O)C1,COC1C[CH]N(C2CC2)C(=O)C1 + [H],382.9
bromo,O=C1CC(Br)CCN1C1CC1,O=C1CC(Br)C[CH]N1C1CC1 + [H],383.2
methylsulfonyl,CS(=O)(=O)C1CCN(C2CC2)C(=O)C1,CS(=O)(=O)C1C[CH]N(C2CC2)C(=O)C1 + [H],383.6
amino,NC1CCN(C2CC2)C(=O)C1,NC1C[CH]N(C2CC2)C(=O)C1 + [H],383.7
dimethylamino,CN(C)C1CCN(C2CC2)C(=O)C1,CN(C)C1C[CH]N(C2CC2)C(=O)C1 + [H],384.3
fluoro,O=C1CC(F)CCN1C1CC1,O=C1CC(F)C[CH]N1C1CC1 + [H],385.1

Proton affinity:

substituent,molecule,product,proton affinity (kJ/mol)
cyano,N#CCC(=O)c1cccc(F)c1,N#CCC(=[OH+])c1cccc(F)c1,808.5
bromo,O=C(CBr)c1cccc(F)c1,[OH+]=C(CBr)c1cccc(F)c1,815.8
H,CC(=O)c1cccc(F)c1,CC(=[OH+])c1cccc(F)c1,839.9
methyl,CCC(=O)c1cccc(F)c1,CCC(=[OH+])c1cccc(F)c1,844.6
ethyl,CCCC(=O)c1cccc(F)c1,CCCC(=[OH+])c1cccc(F)c1,854.9
tert-butyl,CC(C)(C)CC(=O)c1cccc(F)c1,CC(C)(C)CC(=[OH+])c1cccc(F)c1,855.7
mercapto,O=C(CS)c1cccc(F)c1,[OH+]=C(CS)c1cccc(F)c1,856.4
formyl,O=CCC(=O)c1cccc(F)c1,O=CCC(=[OH+])c1cccc(F)c1,863.8
methylthio,CSCC(=O)c1cccc(F)c1,CSCC(=[OH+])c1cccc(F)c1,868.3
phenyl,O=C(Cc1ccccc1)c1cccc(F)c1,[OH+]=C(Cc1ccccc1)c1cccc(F)c1,875.6
methoxy,COCC(=O)c1cccc(F)c1,COCC(=[OH+])c1cccc(F)c1,876.4
benzyl,O=C(CCc1ccccc1)c1cccc(F)c1,[OH+]=C(CCc1ccccc1)c1cccc(F)c1,877.5